Distorted molecules: calculated positions (Å) and forces (kJ/mol/Å, ±0.9); atoms in the order of the SMILES, hydrogens last

**C=C[C@H](CC)S/C=C\OC**

Energy above the relaxed shape: 221.0 kJ/mol

| atom | x (Å) | y (Å) | z (Å) | Fx (kJ/mol/Å) | Fy (kJ/mol/Å) | Fz (kJ/mol/Å) |
| --- | --- | --- | --- | --- | --- | --- |
| C1 | -0.186 | 2.041 | 0.394 | -530.5 | -375.6 | 1257.9 |
| C2 | -0.665 | 0.844 | 1.211 | 312.9 | 603.7 | -794.9 |
| C3 | -0.808 | -0.408 | 0.544 | 36.9 | -180.6 | 119.7 |
| C4 | -2.179 | -1.037 | 0.775 | -65.9 | 99.0 | -27.7 |
| C5 | -3.211 | -0.244 | -0.061 | 32.5 | 24.8 | -43.9 |
| S6 | 0.355 | -1.503 | 1.480 | 31.6 | -66.8 | 14.2 |
| C7 | 1.941 | -0.803 | 1.262 | 86.6 | 96.4 | -76.1 |
| C8 | 2.466 | -0.298 | 0.110 | -196.0 | -105.7 | -46.4 |
| O9 | 1.764 | -0.328 | -1.102 | 24.1 | -54.0 | 81.2 |
| C10 | 2.570 | -0.134 | -2.268 | -45.8 | 48.4 | 36.7 |
| H11 | -0.127 | 2.948 | 0.965 | -0.1 | 35.4 | -1.4 |
| H12 | 0.186 | 2.004 | -0.435 | 370.1 | -79.1 | -893.5 |
| H13 | -0.990 | 1.080 | 2.113 | -141.3 | 41.5 | 393.7 |
| H14 | -0.459 | -0.456 | -0.483 | -36.2 | 34.8 | -5.4 |
| H15 | -2.135 | -2.020 | 0.374 | -9.4 | -106.9 | 4.4 |
| H16 | -2.497 | -1.052 | 1.864 | 61.0 | 0.4 | -119.8 |
| H17 | -4.190 | -0.671 | 0.080 | -41.2 | -13.3 | 9.7 |
| H18 | -3.011 | -0.310 | -1.191 | -0.6 | 39.2 | 168.4 |
| H19 | -3.242 | 0.801 | 0.330 | 2.3 | -61.4 | -75.5 |
| H20 | 2.555 | -0.667 | 2.165 | -39.0 | -19.0 | -48.3 |
| H21 | 3.424 | 0.136 | 0.017 | 92.5 | 40.1 | 26.2 |
| H22 | 1.916 | -0.170 | -3.151 | 17.8 | -4.1 | 49.1 |
| H23 | 3.371 | -0.855 | -2.365 | 4.9 | -34.4 | 9.9 |
| H24 | 2.995 | 0.853 | -2.165 | 32.8 | 37.1 | -37.9 |

**O=[N+]([O-])OCc1ccc(Cl)cc1**

Energy above the relaxed shape: 709.2 kJ/mol

| atom | x (Å) | y (Å) | z (Å) | Fx (kJ/mol/Å) | Fy (kJ/mol/Å) | Fz (kJ/mol/Å) |
| --- | --- | --- | --- | --- | --- | --- |
| O1 | 1.608 | -0.658 | -2.352 | 109.5 | -267.0 | 270.8 |
| N2 | 1.941 | -1.755 | -1.475 | -323.5 | 1156.1 | -748.6 |
| O3 | 1.998 | -2.764 | -2.005 | 106.8 | -520.4 | 175.2 |
| O4 | 2.029 | -1.257 | -0.300 | 211.5 | -581.6 | 341.1 |
| C5 | 1.883 | 0.080 | 0.186 | -617.1 | -660.2 | 591.4 |
| C6 | 0.344 | 0.231 | 0.214 | -18.4 | -32.9 | 426.4 |
| C7 | -0.346 | -0.445 | 1.321 | -57.2 | 121.9 | -326.6 |
| C8 | -1.717 | -0.239 | 1.461 | -244.2 | 88.9 | -182.1 |
| C9 | -2.546 | 0.673 | 0.532 | 953.4 | 80.0 | -66.3 |
| Cl10 | -4.040 | 1.029 | 0.792 | -518.0 | 62.9 | 90.5 |
| C11 | -1.703 | 1.593 | -0.417 | 384.5 | -1274.1 | 1254.6 |
| C12 | -0.396 | 1.144 | -0.464 | 318.4 | 400.4 | -425.1 |
| H13 | 2.329 | 0.618 | -0.382 | 504.4 | 688.2 | -655.0 |
| H14 | 2.470 | -0.145 | 1.149 | -146.2 | 113.2 | -99.2 |
| H15 | 0.179 | -1.281 | 1.681 | 28.7 | -71.3 | 133.7 |
| H16 | -2.376 | -0.841 | 2.117 | 76.9 | 38.8 | -18.4 |
| H17 | -2.066 | 2.080 | -1.036 | -586.2 | 818.4 | -954.0 |
| H18 | 0.302 | 1.778 | -1.280 | -183.3 | -161.2 | 191.4 |

**O=C(O)N(Cl)Oc1ccccc1**

Energy above the relaxed shape: 399.3 kJ/mol

| atom | x (Å) | y (Å) | z (Å) | Fx (kJ/mol/Å) | Fy (kJ/mol/Å) | Fz (kJ/mol/Å) |
| --- | --- | --- | --- | --- | --- | --- |
| O1 | 0.404 | 3.479 | 2.433 | -41.2 | -495.6 | -95.4 |
| C2 | 0.154 | 2.248 | 2.083 | -76.4 | 724.0 | 874.7 |
| O3 | -0.332 | 1.311 | 2.939 | 98.7 | -195.5 | -526.7 |
| N4 | 0.193 | 1.826 | 0.916 | 94.3 | -106.4 | -799.9 |
| Cl5 | 0.553 | 3.045 | -0.349 | -13.1 | -62.1 | 92.4 |
| O6 | -0.812 | 1.032 | 0.510 | 0.1 | -146.9 | -108.3 |
| C7 | -0.293 | -0.043 | -0.356 | -1029.7 | 389.1 | 494.2 |
| C8 | -1.239 | -0.950 | -0.632 | -414.8 | -161.4 | -127.4 |
| C9 | -1.105 | -2.042 | -1.393 | 327.2 | -65.0 | -210.3 |
| C10 | 0.289 | -2.188 | -1.822 | -143.1 | -323.7 | -40.8 |
| C11 | 1.300 | -1.486 | -1.375 | -100.0 | 516.2 | 254.0 |
| C12 | 0.857 | -0.192 | -0.577 | 1759.5 | -341.6 | -361.5 |
| H13 | -0.429 | 1.643 | 3.749 | -36.4 | 242.2 | 473.7 |
| H14 | -2.230 | -0.720 | -0.449 | -175.6 | 75.5 | 102.6 |
| H15 | -1.816 | -2.733 | -1.887 | 8.0 | 84.0 | 106.8 |
| H16 | 0.617 | -3.075 | -2.332 | -47.1 | -42.9 | -57.9 |
| H17 | 2.336 | -1.638 | -1.553 | 43.2 | -15.2 | -19.4 |
| H18 | 1.823 | 0.394 | -0.243 | -253.8 | -74.9 | -50.6 |